# Computed tautomers (isolated molecules, 298.15 K, ±1.9 kJ/mol)

tautomer A: tautomer B | ΔH (A to B) (kJ/mol) | ΔG (A to B) (kJ/mol)
Nc1nc(=O)[nH]cc1CO: N=c1nc(O)[nH]cc1CO | 54 | 55
Nc1nc(=O)[nH]cc1CO: Nc1nc(O)ncc1CO | 3 | 4
Nc1nc(=O)[nH]cc1CO: Nc1[nH]c(=O)ncc1CO | 28 | 28
Nc1nc(=O)[nH]cc1CO: N=c1[nH]c(O)ncc1CO | 53 | 54